## Vibrations, computed (isolated molecules, harmonic)

### C[Si](C)(C/C=C\[C@H]1CCCCCO1)C1(F)CCNCC1, C16H30FNOSi

Harmonic vibrations (cm^-1): 17, 21, 53, 56, 59, 91, 103, 117, 138, 156, 158, 166, 183, 188, 200, 204, 215, 248, 253, 271, 309, 316, 334, 338, 357, 370, 406, 413, 462, 499, 500, 507, 529, 551, 588, 648, 682, 698, 699, 740, 762, 766, 788, 800, 811, 816, 825, 841, 852, 862, 886, 902, 912, 929, 937, 956, 964, 985, 1002, 1024, 1026, 1045, 1050, 1069, 1087, 1097, 1123, 1136, 1146, 1156, 1161, 1174, 1186, 1190, 1213, 1214, 1233, 1245, 1274, 1279, 1283, 1286, 1290, 1291, 1319, 1327, 1328, 1359, 1366, 1368, 1381, 1394, 1398, 1399, 1406, 1413, 1429, 1443, 1456, 1458, 1462, 1464, 1467, 1473, 1475, 1476, 1485, 1490, 1496, 1504, 1507, 1514, 1516, 1701, 2972, 2975, 2980, 3015, 3017, 3020, 3023, 3028, 3029, 3029, 3030, 3034, 3054, 3060, 3064, 3072, 3076, 3078, 3079, 3082, 3088, 3091, 3108, 3110, 3111, 3119, 3119, 3134, 3157, 3529
Zero-point energy: 1162.0 kJ/mol
Entropy at 298.15 K (vibrations below 60 cm^-1 counted as 60): 652.0 J/(mol K)
Rotational constants (GHz): 0.426, 0.231, 0.188

### COC(=O)CN(C)C(=O)Cc1ccc(Cl)cc1, C12H14ClNO3

Harmonic vibrations (cm^-1): 31, 37, 53, 61, 78, 84, 100, 133, 154, 159, 175, 221, 248, 296, 318, 352, 358, 386, 413, 423, 424, 460, 504, 576, 588, 641, 663, 705, 709, 763, 792, 828, 844, 867, 905, 952, 964, 975, 989, 1018, 1036, 1044, 1118, 1119, 1136, 1151, 1184, 1191, 1200, 1217, 1223, 1247, 1270, 1298, 1317, 1326, 1344, 1398, 1436, 1442, 1458, 1477, 1480, 1494, 1495, 1496, 1507, 1530, 1535, 1620, 1646, 1725, 1811, 3045, 3063, 3064, 3066, 3115, 3120, 3142, 3150, 3170, 3170, 3183, 3186, 3209, 3214
Zero-point energy: 646.7 kJ/mol
Entropy at 298.15 K (vibrations below 60 cm^-1 counted as 60): 559.5 J/(mol K)
Rotational constants (GHz): 0.682, 0.311, 0.253

### COc1cccc(/C=C\CC(C)=O)c1, C12H14O2

Harmonic vibrations (cm^-1): 27, 37, 78, 95, 107, 119, 127, 209, 226, 241, 285, 325, 389, 428, 457, 468, 484, 526, 558, 562, 619, 672, 709, 729, 759, 811, 828, 885, 902, 916, 944, 987, 988, 998, 1012, 1052, 1072, 1080, 1103, 1175, 1178, 1182, 1200, 1221, 1258, 1274, 1302, 1304, 1324, 1364, 1396, 1439, 1465, 1471, 1483, 1489, 1491, 1508, 1512, 1532, 1633, 1648, 1689, 1768, 3033, 3040, 3045, 3107, 3115, 3128, 3144, 3161, 3165, 3166, 3180, 3195, 3210, 3228
Zero-point energy: 610.3 kJ/mol
Entropy at 298.15 K (vibrations below 60 cm^-1 counted as 60): 491.1 J/(mol K)
Rotational constants (GHz): 1.035, 0.480, 0.339

### N#Cc1ccc([C@H](N)C(=O)NC[N+](=O)[O-])cc1, C10H10N4O3

Harmonic vibrations (cm^-1): 26, 32, 34, 53, 59, 79, 123, 138, 228, 234, 250, 305, 331, 338, 369, 408, 442, 448, 516, 543, 554, 563, 572, 647, 662, 668, 691, 730, 733, 802, 834, 860, 868, 880, 894, 951, 983, 998, 1040, 1092, 1109, 1131, 1146, 1196, 1205, 1220, 1229, 1269, 1305, 1319, 1335, 1352, 1361, 1381, 1408, 1444, 1468, 1544, 1549, 1614, 1631, 1657, 1662, 1778, 2282, 3043, 3123, 3193, 3194, 3200, 3213, 3214, 3499, 3585, 3588
Zero-point energy: 534.9 kJ/mol
Entropy at 298.15 K (vibrations below 60 cm^-1 counted as 60): 532.5 J/(mol K)
Rotational constants (GHz): 1.325, 0.190, 0.186

### O=C(OCc1ccccc1)OCC1CCC1, C13H16O3

Harmonic vibrations (cm^-1): 17, 22, 44, 52, 75, 93, 137, 163, 197, 239, 282, 317, 364, 410, 413, 421, 486, 568, 626, 628, 641, 696, 709, 768, 771, 796, 808, 839, 861, 891, 909, 935, 939, 947, 978, 981, 990, 996, 1008, 1014, 1020, 1050, 1078, 1109, 1130, 1147, 1174, 1196, 1200, 1208, 1245, 1249, 1260, 1267, 1277, 1287, 1294, 1308, 1333, 1340, 1367, 1372, 1410, 1433, 1484, 1490, 1490, 1495, 1500, 1519, 1534, 1635, 1655, 1791, 3052, 3058, 3068, 3071, 3081, 3090, 3117, 3123, 3129, 3137, 3150, 3174, 3183, 3193, 3201, 3208
Zero-point energy: 708.3 kJ/mol
Entropy at 298.15 K (vibrations below 60 cm^-1 counted as 60): 514.5 J/(mol K)
Rotational constants (GHz): 0.821, 0.289, 0.247

### COC(=O)CNC(=O)OCC(C)C, C8H15NO4

Harmonic vibrations (cm^-1): 6, 42, 49, 64, 70, 102, 113, 146, 169, 215, 225, 242, 258, 266, 324, 344, 386, 425, 459, 474, 592, 606, 677, 744, 793, 840, 897, 928, 936, 964, 986, 1012, 1029, 1030, 1094, 1163, 1186, 1204, 1209, 1217, 1220, 1240, 1252, 1282, 1322, 1344, 1383, 1406, 1408, 1419, 1433, 1484, 1487, 1496, 1498, 1501, 1505, 1508, 1511, 1519, 1557, 1778, 1800, 3028, 3030, 3051, 3053, 3066, 3070, 3086, 3100, 3105, 3117, 3124, 3127, 3154, 3187, 3644
Zero-point energy: 620.7 kJ/mol
Entropy at 298.15 K (vibrations below 60 cm^-1 counted as 60): 525.2 J/(mol K)
Rotational constants (GHz): 2.533, 0.258, 0.248